**Binding of pairs of molecules (calculated, isolated molecules, best geometry found, against the relaxed molecules far apart, from a machine-learned potential, ±0.1 kcal/mol)**

pair: energy gained on contact (kcal/mol) | closest contact
- aniline, Nc1ccccc1 with isobutane, CC(C)C: 3.4 | H···H 2.87 Å
- ClN1C=CCC1 with dimethyl ether, COC: 4.0 | H···O 2.32 Å